# Calculated bond strengths of C=CC([SiH3])OC=CCC#N (gas phase, 298.15 K, ±0.5 kcal/mol)

{"bond": "C-O", "radicals_formed": "C=C[CH][SiH3] + N#CCC=C[O]", "bond_dissociation_enthalpy_kcal_per_mol": 45.2}
{"bond": "C-Si", "radicals_formed": "C=C[CH]OC=CCC#N + [SiH3]", "bond_dissociation_enthalpy_kcal_per_mol": 65.3}
{"bond": "C-H", "radicals_formed": "C=CC([SiH3])OC=C[CH]C#N + [H]", "bond_dissociation_enthalpy_kcal_per_mol": 80.1}
{"bond": "C-H", "radicals_formed": "C=C[C]([SiH3])OC=CCC#N + [H]", "bond_dissociation_enthalpy_kcal_per_mol": 81.2}
{"bond": "C-O", "radicals_formed": "C=CC([O])[SiH3] + [CH]=CCC#N", "bond_dissociation_enthalpy_kcal_per_mol": 91.6}
{"bond": "Si-H", "radicals_formed": "C=CC([SiH2])OC=CCC#N + [H]", "bond_dissociation_enthalpy_kcal_per_mol": 92.9}
{"bond": "C-C", "radicals_formed": "[CH]=C + N#CCC=CO[CH][SiH3]", "bond_dissociation_enthalpy_kcal_per_mol": 93.1}
{"bond": "C-C", "radicals_formed": "[CH]=COC([SiH3])C=C + [CH2]C#N", "bond_dissociation_enthalpy_kcal_per_mol": 95.1}
{"bond": "C-C", "radicals_formed": "[CH2]C=COC([SiH3])C=C + [C]#N", "bond_dissociation_enthalpy_kcal_per_mol": 104.3}
{"bond": "C-H", "radicals_formed": "C=[C]C([SiH3])OC=CCC#N + [H]", "bond_dissociation_enthalpy_kcal_per_mol": 108.6}
{"bond": "C-H", "radicals_formed": "C=CC([SiH3])O[C]=CCC#N + [H]", "bond_dissociation_enthalpy_kcal_per_mol": 109.9}
{"bond": "C-H", "radicals_formed": "[CH]=CC([SiH3])OC=CCC#N + [H]", "bond_dissociation_enthalpy_kcal_per_mol": 112.0}
{"bond": "C-H", "radicals_formed": "C=CC([SiH3])OC=[C]CC#N + [H]", "bond_dissociation_enthalpy_kcal_per_mol": 112.3}